Conformers of CC(C)(C)c1cc(S)c(C(N)=O)c(C(C)(C)C[N+](=O)[O-])c1B(O)O (computed, gas phase, atoms numbered as in the SMILES, hydrogens last, ±0.1 kcal/mol):

conformer: shape | relative energy (kcal/mol)
- 1: C1-C2-C5-C6 -7°; C6-C7-S8-H35 -149°; C7-C9-C10-N11 91°; C9-C10-N11-H36 4°; C9-C13-C14-C15 -171°; hydrogen bond O24-H···O19 2.17 Å | 0.00
- 2: C1-C2-C5-C6 166°; C6-C7-S8-H35 152°; C7-C9-C10-N11 -90°; C9-C10-N11-H36 179°; C9-C13-C14-C15 8°; hydrogen bond N11-H···O19 2.23 Å | 3.92
- 3: C1-C2-C5-C6 -8°; C6-C7-S8-H35 -147°; C7-C9-C10-N11 85°; C9-C10-N11-H36 -16°; C9-C13-C14-C15 -177° | 6.60
- 4: C1-C2-C5-C6 17°; C6-C7-S8-H35 149°; C7-C9-C10-N11 -102°; C9-C10-N11-H36 17°; C9-C13-C14-C15 27° | 7.29
- 5: C1-C2-C5-C6 23°; C6-C7-S8-H35 -23°; C7-C9-C10-N11 -102°; C9-C10-N11-H36 166°; C9-C13-C14-C15 -91° | 7.87